Distorted molecules: calculated positions (Å) and forces (eV/Å, ±0.009); atoms in the order of the SMILES, hydrogens last

S/C=C/Cc1ccccc1

Energy above the relaxed shape: 5.538 eV

atom  x (Å)   y (Å)   z (Å)   Fx (eV/Å)  Fy (eV/Å)  Fz (eV/Å)
S1    0.445   -3.925  0.246   0.530      -1.805     -2.473
C2    0.118   -2.294  0.396   -0.020     2.586      6.093
C3    0.057   -1.622  1.668   -0.635     4.037      -11.094
C4    -0.040  -0.024  1.593   1.759      -1.947     4.411
C5    -0.035  0.611   0.260   -0.828     -3.382     6.561
C6    0.943   1.134   -0.345  13.130     0.099      1.035
C7    1.114   1.757   -1.487  -2.795     2.122      -4.334
C8    -0.195  2.119   -2.146  3.145      -4.389     6.765
C9    -1.296  1.597   -1.493  3.096      -0.492     1.387
C10   -1.147  0.833   -0.286  -11.423    2.044      -1.975
H11   0.227   -4.337  1.442   -0.296     -0.230     1.622
H12   0.178   -1.694  -0.446  -0.151     0.671      -1.704
H13   0.205   -2.133  2.450   0.818      -3.327     6.196
H14   0.887   0.370   2.238   -1.835     -0.706     -1.390
H15   -0.942  0.163   2.263   0.905      0.512      -1.281
H16   2.260   0.912   0.211   -3.930     0.404      -1.268
H17   2.098   1.862   -1.958  -0.651     0.443      0.361
H18   -0.254  2.501   -3.025  -0.342     2.769      -5.337
H19   -2.159  1.838   -1.941  -3.462     0.352      -0.941
H20   -2.203  0.635   0.437   2.985      0.237      -2.632

C/N=C(/CC(F)(F)F)OC

Energy above the relaxed shape: 0.331 eV

atom  x (Å)   y (Å)   z (Å)   Fx (eV/Å)  Fy (eV/Å)  Fz (eV/Å)
C1    0.641   0.129   2.614   -0.761     -2.042     0.578
N2    -0.342  0.446   1.575   -0.647     0.526      4.475
C3    -0.016  0.291   0.418   0.244      -0.107     -3.668
C4    -1.027  0.602   -0.655  0.262      -0.242     -1.301
C5    -1.822  -0.635  -1.093  1.807      1.255      -0.667
F6    -2.507  -1.133  -0.123  -1.190     -0.708     1.255
F7    -2.617  -0.297  -2.090  -1.034     0.284      -0.550
F8    -1.047  -1.607  -1.583  0.565      -0.422     0.023
O9    1.187   -0.199  0.073   0.744      -0.184     -0.402
C10   1.682   -0.016  -1.254  0.868      -0.477     0.005
H11   0.284   0.434   3.603   -0.153     -0.014     -0.401
H12   1.592   0.575   2.458   0.832      0.479      -0.394
H13   0.819   -1.006  2.665   -0.280     1.543      -0.145
H14   -1.762  1.285   -0.246  0.066      0.140      0.021
H15   -0.575  1.037   -1.591  -0.492     -0.391     1.027
H16   1.097   -0.569  -1.986  -0.062     -0.009     0.073
H17   1.698   1.049   -1.538  0.236      -0.394     0.204
H18   2.710   -0.471  -1.224  -1.006     0.760      -0.135

CS(=O)(=O)C[C@@H](Br)CO

Energy above the relaxed shape: 1.144 eV

atom  x (Å)   y (Å)   z (Å)   Fx (eV/Å)  Fy (eV/Å)  Fz (eV/Å)
C1    1.959   0.579   0.479   1.782      5.693      -1.316
S2    0.881   1.026   -0.895  -1.553     1.563      4.482
O3    1.100   2.370   -1.306  0.054      0.519      0.379
O4    0.953   0.044   -1.856  0.488      -3.738     -3.469
C5    -0.838  0.915   -0.078  2.843      2.859      -2.757
C6    -1.216  -0.256  0.663   1.884      -1.337     1.919
Br7   -2.943  0.055   1.282   -1.887     0.119      0.614
C8    -1.144  -1.605  -0.049  -1.828     1.384      -1.236
O9    0.109   -2.067  -0.207  1.695      -1.733     1.714
H10   1.855   1.423   1.248   -0.137     -1.331     -0.909
H11   1.764   -0.342  0.865   -0.261     -2.621     0.745
H12   2.987   0.818   0.021   -1.261     -1.076     0.777
H13   -1.404  1.054   -0.990  -0.538     0.031      -0.152
H14   -0.747  1.895   0.397   -0.755     -0.359     0.628
H15   -0.597  -0.352  1.590   -0.389     0.031      -0.679
H16   -1.667  -2.268  0.619   -0.461     -0.548     -0.309
H17   -1.593  -1.479  -1.076  -0.379     -0.333     1.117
H18   0.531   -1.675  -0.935  0.706      0.878      -1.547

CS[C@H]1C=C[C@@H]([Si](C)(C)C)C=C1

Energy above the relaxed shape: 1.038 eV

atom  x (Å)   y (Å)   z (Å)   Fx (eV/Å)  Fy (eV/Å)  Fz (eV/Å)
C1    -1.125  0.070   -2.968  0.587      -1.037     -1.474
S2    0.200   -1.406  -3.816  -2.834     3.129      1.724
C3    0.980   -1.588  -2.201  0.940      -0.896     -0.119
C4    1.766   -0.416  -1.706  -0.146     0.096      -0.205
C5    1.725   0.021   -0.443  -0.026     -0.059     -0.040
C6    0.887   -0.596  0.631   -0.004     0.018      0.009
Si7   -0.208  0.674   1.525   0.014      -0.023     0.024
C8    0.907   2.002   2.222   -0.026     0.011      0.022
C9    -1.461  1.437   0.374   0.004      0.025      0.015
C10   -1.083  -0.206  2.923   0.027      0.025      -0.013
C11   0.113   -1.775  0.133   0.051      0.039      -0.043
C12   0.149   -2.216  -1.129  -0.173     0.045      -0.224
H13   -1.778  0.399   -3.773  0.136      -0.157     -0.109
H14   -0.565  0.920   -2.588  0.443      -0.351     -0.169
H15   -1.727  -0.363  -2.172  0.355      -0.454     -0.148
H16   1.659   -2.334  -2.624  0.663      -0.341     0.794
H17   2.397   0.082   -2.431  0.004      0.006      -0.001
H18   2.345   0.867   -0.166  0.011      -0.014     -0.007
H19   1.553   -0.932  1.441   -0.010     -0.003     -0.006
H20   1.685   1.574   2.856   -0.003     0.002      -0.001
H21   0.333   2.704   2.829   0.011      -0.010     -0.007
H22   1.394   2.574   1.432   0.010      0.006      -0.014
H23   -2.079  2.156   0.916   0.006      -0.014     -0.017
H24   -0.977  1.964   -0.448  0.002      0.003      -0.003
H25   -2.121  0.681   -0.051  -0.017     -0.012     -0.003
H26   -0.372  -0.700  3.586   0.004      -0.002     0.007
H27   -1.659  0.502   3.521   -0.006     0.006      0.007
H28   -1.774  -0.962  2.551   -0.023     -0.019     -0.010
H29   -0.501  -2.305  0.850   -0.004     -0.026     0.008
H30   -0.442  -3.076  -1.418  0.003      0.007      0.007

C=C[C@@H](OC)OC/C=C/CCO

Energy above the relaxed shape: 0.971 eV

atom  x (Å)   y (Å)   z (Å)   Fx (eV/Å)  Fy (eV/Å)  Fz (eV/Å)
C1    -0.100  -1.686  2.993   0.021      0.035      -0.021
C2    -0.308  -2.014  1.721   0.014      -0.018     -0.022
C3    -0.751  -1.060  0.651   0.106      0.071      0.110
O4    -1.820  -1.575  -0.110  -0.439     -0.252     0.397
C5    -2.994  -1.826  0.647   0.913      -2.394     2.200
O6    -1.065  0.171   1.233   -0.022     -0.036     -0.031
C7    -1.197  1.222   0.273   0.008      0.012      0.032
C8    0.138   1.715   -0.184  0.009      0.008      -0.025
C9    0.562   1.636   -1.448  -0.015     -0.007     0.035
C10   1.909   2.081   -1.921  0.005      0.004      -0.041
C11   2.814   0.882   -2.188  -0.006     -0.007     0.002
O12   3.104   0.163   -1.004  -0.007     0.002      -0.007
H13   0.238   -2.423  3.706   0.008      -0.011     0.002
H14   -0.263  -0.676  3.338   -0.003     -0.013     -0.001
H15   -0.143  -3.028  1.373   -0.007     0.015      0.008
H16   0.045   -0.938  -0.090  -0.003     0.000      -0.008
H17   -3.361  -0.914  1.118   0.121      -0.177     0.278
H18   -3.733  -2.198  -0.055  0.073      -0.240     0.157
H19   -2.763  -2.798  1.653   -0.793     3.000      -3.067
H20   -1.797  0.882   -0.573  0.000      0.003      -0.014
H21   -1.742  2.009   0.792   0.002      -0.003     -0.008
H22   0.781   2.153   0.573   -0.008     -0.004     0.000
H23   -0.091  1.177   -2.186  0.004      0.005      -0.006
H24   2.382   2.717   -1.172  -0.002     0.006      0.007
H25   1.812   2.657   -2.844  0.003      -0.005     0.013
H26   2.354   0.229   -2.937  0.004      0.002      0.011
H27   3.773   1.216   -2.578  0.005      0.004      -0.004
H28   2.271   0.004   -0.550  0.009      -0.001     0.002

C#CC=C=CCC(=O)O

Energy above the relaxed shape: 3.903 eV

atom  x (Å)   y (Å)   z (Å)   Fx (eV/Å)  Fy (eV/Å)  Fz (eV/Å)
C1    0.793   2.542   -3.358  -3.467     13.924     -10.562
C2    1.053   1.692   -2.734  5.485      -16.201    12.811
C3    1.521   0.508   -1.696  -6.698     5.120      -3.089
C4    0.617   -0.070  -0.986  -4.726     -2.480     3.799
C5    -0.415  -0.645  -0.176  4.877      -1.848     -11.534
C6    -0.726  -0.265  1.030   -3.112     4.500      12.363
C7    -0.721  -1.407  2.168   -0.664     3.737      -1.473
O8    -0.786  -2.521  1.839   0.022      -3.572     -0.036
O9    -0.747  -0.931  3.438   -0.458     -2.400     1.034
H10   0.762   3.388   -4.029  -0.415     -0.566     0.495
H11   2.404   0.146   -1.746  6.076      -1.878     -0.539
H12   -0.982  -1.532  -0.666  1.083      1.613      0.898
H13   -1.799  0.235   1.176   1.670      -1.271     -0.553
H14   -0.153  0.540   1.653   -0.248     -0.977     -2.029
H15   -0.920  -1.771  4.028   0.574      2.300      -1.585

CC(=O)O/C=C/C=C\C=C/OC(F)(F)F

Energy above the relaxed shape: 0.835 eV

atom  x (Å)   y (Å)   z (Å)   Fx (eV/Å)  Fy (eV/Å)  Fz (eV/Å)
C1    5.242   1.509   1.107   -0.020     -0.012     0.028
C2    4.402   1.040   -0.037  0.002      -0.015     -0.042
O3    4.771   0.855   -1.162  -0.007     0.006      0.017
O4    3.116   0.837   0.377   -0.024     -0.008     -0.012
C5    2.217   0.402   -0.569  0.031      0.015      0.010
C6    0.947   0.182   -0.215  -0.012     -0.005     -0.005
C7    -0.031  -0.274  -1.177  0.049      0.010      -0.013
C8    -1.334  -0.523  -0.929  -0.053     -0.019     -0.019
C9    -1.982  -0.374  0.358   0.007      -0.021     -0.079
C10   -3.271  -0.630  0.586   0.134      0.102      0.287
O11   -4.083  -1.067  -0.450  -1.183     0.401      0.327
C12   -5.361  -1.329  -0.118  -0.772     1.456      0.582
F13   -5.988  -1.734  -1.202  -0.042     0.779      0.828
F14   -5.454  -2.282  0.812   -0.331     1.148      -0.227
F15   -6.114  -0.040  0.462   2.236      -3.864     -1.671
H16   4.814   2.417   1.527   0.000      0.004      0.002
H17   6.251   1.692   0.760   0.024      0.003      -0.006
H18   5.245   0.752   1.890   -0.001     0.010      -0.011
H19   2.617   0.267   -1.563  -0.001     -0.004     0.004
H20   0.662   0.353   0.814   0.000      0.003      0.010
H21   0.329   -0.426  -2.188  -0.013     0.004      0.023
H22   -1.956  -0.862  -1.746  0.021      0.011      0.007
H23   -1.415  -0.035  1.211   -0.014     -0.006     0.009
H24   -3.751  -0.516  1.545   -0.030     0.006      -0.051

C[S@@](=O)CC[C@H](Br)c1ccc(N)cc1

Energy above the relaxed shape: 5.702 eV

atom  x (Å)   y (Å)   z (Å)   Fx (eV/Å)  Fy (eV/Å)  Fz (eV/Å)
C1    2.252   -3.012  1.232   -3.564     2.229      -3.414
S2    0.839   -2.276  2.118   -0.740     -2.682     -2.502
O3    1.219   -0.976  2.579   1.151      2.537      1.229
C4    -0.065  -2.013  0.577   -4.292     -5.281     1.244
C5    -1.525  -1.641  0.973   9.777      11.146     -11.060
C6    -1.494  0.004   1.153   2.832      -2.481     6.372
Br7   -3.162  0.592   1.699   -2.322     0.486      0.540
C8    -0.930  0.887   0.178   4.214      0.484      1.125
C9    -1.582  1.066   -0.999  -2.118     -1.349     -1.945
C10   -0.970  1.814   -1.987  0.302      -0.388     -1.427
C11   0.304   2.401   -1.746  -4.181     0.103      -3.573
N12   0.872   3.083   -2.779  -0.369     3.456      -3.876
C13   0.882   2.327   -0.583  3.381      -1.669     6.006
C14   0.440   1.447   0.455   -6.664     1.062      -8.398
H15   2.014   -3.885  0.699   -0.381     -1.542     0.089
H16   2.922   -3.031  1.929   4.390      -0.789     3.717
H17   2.530   -2.319  0.433   0.119      0.340      0.358
H18   -0.379  -3.113  0.132   1.720      2.116      0.908
H19   0.394   -1.464  -0.182  0.732      1.205      -0.851
H20   -2.118  -1.549  0.165   -1.967     -1.094     -3.221
H21   -1.961  -2.002  1.621   -6.831     -6.692     11.863
H22   -0.833  0.117   2.222   -1.591     -0.115     -2.983
H23   -2.595  0.430   -1.170  2.420      1.933      0.262
H24   -1.329  1.819   -3.054  0.112      0.202      1.364
H25   0.198   3.564   -3.553  1.835      -1.950     2.748
H26   1.486   3.854   -2.492  -0.207     -0.724     -0.019
H27   1.861   2.794   -0.395  -0.483     0.041      -0.334
H28   0.783   1.387   1.344   2.725      -0.584     5.777